## Bond strengths (calculated, isolated molecules, 298.15 K, some bonds left out, ±1.9 kJ/mol)

### CC1CCC(CN)C1

bond  radicals formed                         bond dissociation enthalpy (kJ/mol)
C-H   [CH2]C1CCC(CN)C1 + hydrogen atom, [H]   424
N-H   CC1CCC(C[NH])C1 + hydrogen atom, [H]    416
C-H   CC1[CH]C(CN)CC1 + hydrogen atom, [H]    405
C-H   CC1[CH]CC(CN)C1 + hydrogen atom, [H]    404
C-H   CC1C[CH]C(CN)C1 + hydrogen atom, [H]    404
C-H   CC1CC[C](CN)C1 + hydrogen atom, [H]     399
C-H   C[C]1CCC(CN)C1 + hydrogen atom, [H]     396
C-H   CC1CCC([CH]N)C1 + hydrogen atom, [H]    386
C-C   methyl radical, [CH3] + NCC1C[CH]CC1    361
C-N   [CH2]C1CCC(C)C1 + amino radical, [NH2]  358
C-C   CC1C[CH]CC1 + [CH2]N                    330

### CC(N)C(=O)NCC=O

bond  radicals formed                            bond dissociation enthalpy (kJ/mol)
N-H   CC(N)C(=O)[N]CC=O + hydrogen atom, [H]     461
C-H   [CH2]C(N)C(=O)NCC=O + hydrogen atom, [H]   427
N-H   CC([NH])C(=O)NCC=O + hydrogen atom, [H]    421
C-N   CC(N)[C]=O + [NH]CC=O                      412
C-N   CC(N)C([NH])=O + [CH2]C=O                  381
C-H   CC(N)C(=O)NC[C]=O + hydrogen atom, [H]     378
C-C   C[CH]N + O=[C]NCC=O                        348
C-H   C[C](N)C(=O)NCC=O + hydrogen atom, [H]     342
C-N   C[CH]C(=O)NCC=O + amino radical, [NH2]     341
C-H   CC(N)C(=O)N[CH]C=O + hydrogen atom, [H]    332
C-C   methyl radical, [CH3] + N[CH]C(=O)NCC=O    324
C-C   [CH2]NC(=O)C(C)N + formyl radical, [CH]=O  321

### O=C1CC1C(F)F

bond  radicals formed                      bond dissociation enthalpy (kJ/mol)
C-F   O=C1CC1[CH]F + fluorine atom, [F]    493
C-H   O=C1CC1[C](F)F + hydrogen atom, [H]  419

### C1=CN(C2CC2)CC1

bond  radicals formed                          bond dissociation enthalpy (kJ/mol)
C-H   [C]1=CN(C2CC2)CC1 + hydrogen atom, [H]   488
C-H   [C]1=CCCN1C1CC1 + hydrogen atom, [H]     486
C-H   [CH]1CC1N1C=CCC1 + hydrogen atom, [H]    458
C-H   C1=CN([C]2CC2)CC1 + hydrogen atom, [H]   413
C-H   [CH]1CC=CN1C1CC1 + hydrogen atom, [H]    378
C-H   [CH]1C=CN(C2CC2)C1 + hydrogen atom, [H]  341
C-N   C1=C[N]CC1 + [CH]1CC1                    317

### NCc1cnnc(O)c1

bond  radicals formed                          bond dissociation enthalpy (kJ/mol)
C-O   NCc1c[c]nnc1 + hydroxyl radical, [OH]    484
C-H   NCc1[c]c(O)nnc1 + hydrogen atom, [H]     475
C-H   NCc1[c]nnc(O)c1 + hydrogen atom, [H]     456
N-H   [NH]Cc1cnnc(O)c1 + hydrogen atom, [H]    419
O-H   NCc1cnnc([O])c1 + hydrogen atom, [H]     418
C-C   [CH2]N + Oc1c[c]cnn1                     401
C-H   N[CH]c1cnnc(O)c1 + hydrogen atom, [H]    327
C-N   amino radical, [NH2] + [CH2]c1cnnc(O)c1  311

### NC[SiH3]

bond  radicals formed                     bond dissociation enthalpy (kJ/mol)
N-H   [NH]C[SiH3] + hydrogen atom, [H]    402
Si-H  NC[SiH2] + hydrogen atom, [H]       387
C-H   N[CH][SiH3] + hydrogen atom, [H]    361
C-N   amino radical, [NH2] + [CH2][SiH3]  334
C-Si  [CH2]N + [SiH3]                     316

### N=CC=O

bond  radicals formed                  bond dissociation enthalpy (kJ/mol)
C-H   N=[C]C=O + hydrogen atom, [H]    400
C-H   N=C[C]=O + hydrogen atom, [H]    385
N-H   [N]=CC=O + hydrogen atom, [H]    381
C-C   [CH]=N + formyl radical, [CH]=O  338

### SN1C=CC=CC1

bond  radicals formed                        bond dissociation enthalpy (kJ/mol)
C-H   SN1C=[C]C=CC1 + hydrogen atom, [H]     482
C-H   SN1C=CC=[C]C1 + hydrogen atom, [H]     469
C-H   SN1C=C[C]=CC1 + hydrogen atom, [H]     467
C-H   SN1[C]=CC=CC1 + hydrogen atom, [H]     461
C-H   SN1[CH]C=CC=C1 + hydrogen atom, [H]    291
S-H   [S]N1C=CC=CC1 + hydrogen atom, [H]     284
N-S   sulfanyl radical, [SH] + C1=CC[N]C=C1  174